## Calculated enthalpies of isomers of C7H11N3O (gas phase, 298.15 K, ±0.009 eV)

isomer: enthalpy above the lowest of these (eV)
- CC(C)C/C=C/C(=O)N=[N+]=[N-]: 0.000
- CC(C)C/C=C\C(=O)N=[N+]=[N-]: 0.076